## Geometry (calculated, gas phase, Å, at the energy minimum)

### CS(=O)(=O)[C@H]1N[C@H](OC(F)(F)F)[C@@H]2CC[C@H]2N1CCO, C10H17F3N2O4S

Rotational constants (GHz): 0.400, 0.229, 0.188

37
CS(=O)(=O)[C@H]1N[C@H](OC(F)(F)F)[C@@H]2CC[C@H]2N1CCO C10H17F3N2O4S
O -0.339 3.701 2.176
C 1.726 -2.097 1.544
H 1.804 -1.467 -0.509
O -1.232 -2.283 0.554
H -0.602 1.718 2.397
F -3.094 -3.196 1.159
O -1.907 0.875 -2.935
H 0.445 2.169 -3.872
C 0.615 1.539 -3.002
H -0.500 4.370 1.508
H -0.126 -2.922 -1.080
C 1.038 -1.617 0.253
H 2.547 -2.800 1.446
C 2.077 -0.589 1.777
H -1.496 2.414 1.040
H -1.335 -1.069 -1.891
C 0.820 -0.291 0.943
N -0.517 -0.913 -1.316
F -1.721 -4.379 -0.005
F -2.808 -2.784 -0.940
N 0.617 0.789 -0.003
H 1.013 -2.452 2.284
H 0.850 0.521 -3.294
H 0.670 2.882 -0.120
H 1.386 1.952 -2.359
H -0.041 -0.396 1.620
C -2.191 -3.141 0.197
H 2.117 -0.216 2.797
H 2.984 -0.319 1.238
C -0.213 -2.029 -0.466
H -1.510 0.544 -0.111
S -0.914 1.527 -2.129
O -1.175 2.842 -1.617
C -0.546 2.432 1.577
C 0.617 2.108 0.644
H 1.541 2.156 1.222
C -0.602 0.422 -0.725

### CS(=O)(=O)[C@H]1N[C@H](OC(F)(F)F)[C@@H]2CC[C@@H]2N1CCO, C10H17F3N2O4S

Rotational constants (GHz): 0.490, 0.247, 0.187

37
CS(=O)(=O)[C@H]1N[C@H](OC(F)(F)F)[C@@H]2CC[C@@H]2N1CCO C10H17F3N2O4S
O -1.194 2.762 -1.868
C -0.683 0.238 -0.366
F 0.627 -4.044 1.558
O -1.099 -2.021 -1.733
C 0.566 -1.290 1.034
C 1.946 0.615 2.105
H 2.699 -1.133 0.904
H 1.277 0.501 2.956
H 0.561 -2.016 0.222
H -2.914 -1.727 0.347
S -1.749 -0.770 -1.468
F -1.315 -3.177 1.816
N -0.611 -0.454 0.897
H 2.959 0.714 2.486
H 0.706 3.168 -1.324
H 0.454 3.147 -3.070
C 1.575 1.704 1.069
O -2.162 0.063 -2.574
F -0.100 -3.613 3.540
C 0.195 2.644 -2.132
C -0.069 -3.173 2.294
C 0.666 1.199 -2.223
H -3.563 -0.117 -0.116
H 0.095 0.691 -2.999
H -0.655 0.202 1.665
O 0.491 -1.953 2.301
C 1.838 -0.476 1.011
H 2.261 2.545 0.991
H 2.596 0.762 -0.646
N 0.607 0.405 -0.998
H 0.566 2.099 1.184
C 1.688 0.635 -0.061
C -3.176 -1.068 -0.473
H 1.708 1.195 -2.546
H -1.656 2.105 -2.403
H -3.891 -1.532 -1.149
H -1.247 1.166 -0.230

### CS(=O)(=O)[C@H]1N[C@@H](OC(F)(F)F)[C@H]2CC[C@H]2N1CCO, C10H17F3N2O4S

Rotational constants (GHz): 0.503, 0.283, 0.224

37
CS(=O)(=O)[C@H]1N[C@@H](OC(F)(F)F)[C@H]2CC[C@H]2N1CCO C10H17F3N2O4S
H 1.325 2.291 0.269
C -1.105 0.319 -0.690
H -2.666 -0.037 0.540
C 0.856 1.319 0.446
H -1.736 0.636 -1.525
H -1.147 -2.736 -2.994
H 2.338 1.329 -3.311
H 1.619 -0.665 0.981
F -0.957 -2.921 2.769
O -0.639 -0.938 1.973
H -0.332 2.363 2.020
H -0.083 1.281 -2.787
H 2.930 0.544 0.926
H 1.896 1.744 2.873
H 1.612 -0.982 -1.854
C 1.876 0.379 1.143
C 1.328 0.896 2.495
H 2.719 1.051 -1.612
H -0.340 -1.169 -3.264
C 0.649 1.480 -2.002
H -2.137 -1.256 -3.065
C 0.057 1.380 1.761
O -2.139 -2.165 -0.421
C -1.119 0.423 1.760
H -1.802 0.660 2.573
S -0.983 -1.550 -1.022
H 1.193 0.167 3.288
C -1.174 -1.670 -2.780
O 1.873 -0.522 -2.664
N -1.837 0.544 0.530
C -1.372 -1.673 2.814
C 1.980 0.857 -2.396
N 0.141 0.966 -0.748
F -1.260 -1.240 4.083
H 0.777 2.568 -1.933
F -2.681 -1.642 2.530
O 0.342 -2.030 -0.706

### CS(=O)(=O)[C@H]1N[C@H]2C[C@H]2N1C#Cc1nnnn1/C=N/[C@H]1CCCN1, C13H18N8O2S

Rotational constants (GHz): 0.334, 0.131, 0.104

42
CS(=O)(=O)[C@H]1N[C@H]2C[C@H]2N1C#Cc1nnnn1/C=N/[C@H]1CCCN1 C13H18N8O2S
C -0.063 -3.049 0.229
S 1.687 3.362 1.836
N 0.650 -2.647 1.373
N -1.250 -4.074 -1.938
H -0.634 -0.883 -2.480
H -0.368 3.148 2.997
H 1.010 -2.712 -2.725
H 0.093 -4.091 -0.031
C 2.274 2.344 3.151
O 1.947 4.737 2.174
N -0.700 2.100 1.198
H -2.546 -2.495 -1.391
C 0.767 -1.455 2.004
H -2.210 4.580 -0.252
C -0.246 0.872 1.404
N 1.586 -1.610 3.030
O 2.166 2.831 0.592
H -2.190 1.933 -0.324
H 3.354 2.478 3.151
H -1.782 -1.759 -3.509
C -0.978 -1.869 -2.779
N 1.963 -2.916 3.010
C -0.162 3.224 1.925
H -1.199 -4.331 -4.055
H 0.212 -4.955 -3.191
H 2.018 1.306 2.957
C -1.343 4.008 0.041
H -0.130 5.161 1.290
N -0.773 4.379 1.318
H 0.563 3.281 -0.897
N 1.420 -3.546 2.035
H 0.387 -2.533 -4.367
C -0.523 -4.152 -3.214
H 1.853 2.695 4.089
H -2.093 -4.624 -1.929
H -0.887 3.352 -2.023
C -1.490 -2.681 -1.585
C 0.150 -0.245 1.646
C -1.340 2.526 -0.027
N -0.792 -2.224 -0.378
C -0.510 3.309 -1.011
C 0.113 -2.774 -3.343

### CS(=O)(=O)[C@H]1N[C@H]2CCN(CCO)[C@H]12, C8H16N2O3S

Rotational constants (GHz): 0.902, 0.542, 0.382

30
CS(=O)(=O)[C@H]1N[C@H]2CCN(CCO)[C@H]12 C8H16N2O3S
H -3.607 -0.555 -0.974
H 1.622 0.587 3.641
H 2.605 0.572 0.229
O 2.133 1.300 -0.193
O 2.669 -0.918 1.390
N -1.225 -1.437 1.333
C -0.408 -0.214 -0.136
H 2.576 1.671 -2.167
H -2.918 0.727 0.045
C 0.506 1.201 -1.946
C -1.802 0.397 -1.836
S 1.392 -1.057 2.048
H 0.425 1.297 -3.030
H -1.553 -1.883 -0.714
H -2.084 -0.106 -2.759
H -0.517 0.680 0.491
C -2.684 -0.094 -0.630
H 0.173 2.153 -1.502
H 1.122 1.277 2.063
N -0.347 0.094 -1.539
C 0.162 -1.327 0.792
C 0.959 0.481 2.785
H 0.514 -2.205 0.242
H -0.078 0.421 3.105
H -1.479 -2.377 1.612
O 1.225 -2.099 3.018
C 1.956 1.000 -1.569
H -1.932 1.472 -1.983
H 2.254 -0.028 -1.786
C -1.661 -1.030 -0.034

### CS(=O)(=O)[C@H]1N[C@H]2CCN(CCO)[C@@H]12, C8H16N2O3S

Rotational constants (GHz): 0.798, 0.645, 0.444

30
CS(=O)(=O)[C@H]1N[C@H]2CCN(CCO)[C@@H]12 C8H16N2O3S
C -0.884 2.328 1.177
C 0.412 -1.266 1.004
H -0.802 0.976 2.544
O -0.284 1.759 2.325
H 0.536 -1.226 -2.383
C 0.842 0.847 -1.844
H -1.627 -2.188 -0.976
H -1.848 1.857 0.977
H 1.690 1.549 -1.847
H -1.925 -0.437 -0.710
H -3.136 -1.660 -0.166
N 0.181 0.842 -0.530
N 0.954 -2.119 -0.055
C 1.734 -0.992 -0.622
H 0.984 2.660 0.188
H 0.140 1.171 -2.612
H 1.627 0.581 1.004
H 2.163 -0.631 -2.750
H 2.809 -1.071 -0.471
S -1.334 -1.563 1.255
C 1.011 -0.002 0.319
H 0.819 -1.421 2.008
O -1.859 -0.514 2.096
H -0.443 2.786 -0.850
O -1.442 -2.922 1.701
C 1.341 -0.578 -2.040
H 1.476 -2.922 0.265
C 0.007 2.206 -0.041
H -1.057 3.390 1.365
C -2.083 -1.442 -0.332